**Reaction energies (calculated, isolated molecules, 298.15 K, from a machine-learned potential, ±3 kJ/mol)**

| reaction | type | ΔH (kJ/mol) | Gibbs energy of reaction (kJ/mol) |
| --- | --- | --- | --- |
| C=CCc1cc(CC#N)[nH]n1 + bromine, BrBr -> N#CCc1cc(CC(Br)CBr)n[nH]1 | addition of bromine to the C=C bond | -126.1 | -74.7 |
| FC(F)C1NC1OC(F)(F)F + methane, C -> CC1NC1OC(F)(F)F + FCF | exchange of groups with methane | 22.5 | 15.2 |
| COC(=O)c1oc(N)cc1SC + water, O -> methanol, CO + CSc1cc(N)oc1C(=O)O | hydrolysis of the C(=O)-O bond | 24.2 | 19.0 |
| O=Cc1nn[nH]c1Cl + hydrogen cyanide, C#N -> N#CC(O)c1nn[nH]c1Cl | addition of hydrogen cyanide to the carbonyl group | -41.3 | 4.4 |